Effects of one substituent (calculated, gas phase, 298.15 K, machine-learned potential, ±2 kJ/mol)

**Bond dissociation enthalpy**

{"substituent": "trifluoromethyl", "molecule": "NC(=O)CSCC(F)(F)F", "product": "[CH2]C(N)=O + FC(F)(F)C[S]", "bond_dissociation_enthalpy_kj_per_mol": 297.5}
{"substituent": "chloro", "molecule": "NC(=O)CSCCl", "product": "[CH2]C(N)=O + [S]CCl", "bond_dissociation_enthalpy_kj_per_mol": 299.2}
{"substituent": "mercapto", "molecule": "NC(=O)CSCS", "product": "[CH2]C(N)=O + [S]CS", "bond_dissociation_enthalpy_kj_per_mol": 300.2}
{"substituent": "bromo", "molecule": "NC(=O)CSCBr", "product": "[CH2]C(N)=O + [S]CBr", "bond_dissociation_enthalpy_kj_per_mol": 300.5}
{"substituent": "hydroxymethyl", "molecule": "NC(=O)CSCCO", "product": "[CH2]C(N)=O + OCC[S]", "bond_dissociation_enthalpy_kj_per_mol": 301.0}
{"substituent": "acetyl", "molecule": "CC(=O)CSCC(N)=O", "product": "CC(=O)C[S] + [CH2]C(N)=O", "bond_dissociation_enthalpy_kj_per_mol": 301.1}
{"substituent": "acetoxy", "molecule": "CC(=O)OCSCC(N)=O", "product": "CC(=O)OC[S] + [CH2]C(N)=O", "bond_dissociation_enthalpy_kj_per_mol": 301.3}
{"substituent": "benzyl", "molecule": "NC(=O)CSCCc1ccccc1", "product": "[CH2]C(N)=O + [S]CCc1ccccc1", "bond_dissociation_enthalpy_kj_per_mol": 303.1}
{"substituent": "nitro", "molecule": "NC(=O)CSC[N+](=O)[O-]", "product": "[CH2]C(N)=O + O=[N+]([O-])C[S]", "bond_dissociation_enthalpy_kj_per_mol": 304.5}
{"substituent": "formyl", "molecule": "NC(=O)CSCC=O", "product": "[CH2]C(N)=O + O=CC[S]", "bond_dissociation_enthalpy_kj_per_mol": 304.6}
{"substituent": "acetamido", "molecule": "CC(=O)NCSCC(N)=O", "product": "CC(=O)NC[S] + [CH2]C(N)=O", "bond_dissociation_enthalpy_kj_per_mol": 308.1}
{"substituent": "phenyl", "molecule": "NC(=O)CSCc1ccccc1", "product": "[CH2]C(N)=O + [S]Cc1ccccc1", "bond_dissociation_enthalpy_kj_per_mol": 308.5}

**Proton affinity**

{"substituent": "H", "molecule": "C=CCOC(=O)CCC", "product": "C=CC[OH+]C(=O)CCC", "proton_affinity_kj_per_mol": 772.7}
{"substituent": "ethyl", "molecule": "C=CC(CC)OC(=O)CCC", "product": "C=CC(CC)[OH+]C(=O)CCC", "proton_affinity_kj_per_mol": 786.1}
{"substituent": "cyclobutyl", "molecule": "C=CC(OC(=O)CCC)C1CCC1", "product": "C=CC([OH+]C(=O)CCC)C1CCC1", "proton_affinity_kj_per_mol": 792.3}
{"substituent": "hydroxymethyl", "molecule": "C=CC(CO)OC(=O)CCC", "product": "C=CC(CO)[OH+]C(=O)CCC", "proton_affinity_kj_per_mol": 794.3}
{"substituent": "acetyl", "molecule": "C=CC(OC(=O)CCC)C(C)=O", "product": "C=CC([OH+]C(=O)CCC)C(C)=O", "proton_affinity_kj_per_mol": 807.7}
{"substituent": "methoxymethyl", "molecule": "C=CC(COC)OC(=O)CCC", "product": "C=CC(COC)[OH+]C(=O)CCC", "proton_affinity_kj_per_mol": 821.1}

{"substituent": "cyano", "molecule": "CC(=O)NCNc1cccc(C#N)c1", "product": "CC(=O)NC[NH2+]c1cccc(C#N)c1", "proton_affinity_kj_per_mol": 900.3}
{"substituent": "formyl", "molecule": "CC(=O)NCNc1cccc(C=O)c1", "product": "CC(=O)NC[NH2+]c1cccc(C=O)c1", "proton_affinity_kj_per_mol": 915.8}
{"substituent": "fluoro", "molecule": "CC(=O)NCNc1cccc(F)c1", "product": "CC(=O)NC[NH2+]c1cccc(F)c1", "proton_affinity_kj_per_mol": 918.1}
{"substituent": "ethynyl", "molecule": "C#Cc1cccc(NCNC(C)=O)c1", "product": "C#Cc1cccc([NH2+]CNC(C)=O)c1", "proton_affinity_kj_per_mol": 930.0}
{"substituent": "carbamoyl", "molecule": "CC(=O)NCNc1cccc(C(N)=O)c1", "product": "CC(=O)NC[NH2+]c1cccc(C(N)=O)c1", "proton_affinity_kj_per_mol": 930.4}
{"substituent": "hydroxy", "molecule": "CC(=O)NCNc1cccc(O)c1", "product": "CC(=O)NC[NH2+]c1cccc(O)c1", "proton_affinity_kj_per_mol": 940.3}
{"substituent": "methyl", "molecule": "CC(=O)NCNc1cccc(C)c1", "product": "CC(=O)NC[NH2+]c1cccc(C)c1", "proton_affinity_kj_per_mol": 943.0}
{"substituent": "isopropyl", "molecule": "CC(=O)NCNc1cccc(C(C)C)c1", "product": "CC(=O)NC[NH2+]c1cccc(C(C)C)c1", "proton_affinity_kj_per_mol": 944.6}
{"substituent": "tert-butyl", "molecule": "CC(=O)NCNc1cccc(C(C)(C)C)c1", "product": "CC(=O)NC[NH2+]c1cccc(C(C)(C)C)c1", "proton_affinity_kj_per_mol": 947.6}
{"substituent": "amino", "molecule": "CC(=O)NCNc1cccc(N)c1", "product": "CC(=O)NC[NH2+]c1cccc(N)c1", "proton_affinity_kj_per_mol": 949.2}
{"substituent": "aminomethyl", "molecule": "CC(=O)NCNc1cccc(CN)c1", "product": "CC(=O)NC[NH2+]c1cccc(CN)c1", "proton_affinity_kj_per_mol": 952.6}
{"substituent": "dimethylamino", "molecule": "CC(=O)NCNc1cccc(N(C)C)c1", "product": "CC(=O)NC[NH2+]c1cccc(N(C)C)c1", "proton_affinity_kj_per_mol": 960.2}